Electron affinities of radicals (calculated, gas phase, 298.15 K, from a machine-learned potential, ±0.02 eV):

radical             anion                electron affinity (eV)
C=CC[C]1C(=O)OCC1F  C=CC[C-]1C(=O)OCC1F  2.420